Vibrations of COC(=O)c1ccc(SC)cc1N(C)C(=O)c1ccncc1, C16H16N2O3S (calculated, gas phase, harmonic)

Frequencies (harmonic, cm-1): 23, 39, 41, 53, 60, 76, 91, 106, 120, 128, 137, 155, 174, 200, 211, 229, 243, 269, 282, 302, 333, 340, 368, 384, 395, 424, 437, 466, 520, 554, 593, 631, 665, 674, 693, 720, 726, 745, 769, 785, 793, 840, 850, 853, 891, 899, 927, 976, 984, 990, 992, 1002, 1003, 1008, 1047, 1088, 1097, 1104, 1137, 1147, 1156, 1173, 1185, 1218, 1226, 1241, 1255, 1280, 1297, 1324, 1342, 1353, 1360, 1394, 1438, 1443, 1455, 1477, 1478, 1487, 1494, 1495, 1507, 1518, 1529, 1530, 1594, 1603, 1640, 1645, 1720, 1773, 3042, 3049, 3064, 3126, 3141, 3147, 3152, 3169, 3175, 3176, 3179, 3182, 3204, 3208, 3210, 3223
Zero-point energy: 185.6 kcal/mol
Entropy at 298.15 K (vibrations below 60 cm^-1 counted as 60): 637.2 J/(mol K)
Rotational constants (GHz): 0.393, 0.191, 0.176